**Computed reaction enthalpies from bond strengths (isolated molecules, 298.15 K, bond dissociation enthalpies in kJ/mol, from a machine-learned potential, ±2 kJ/mol)**

C=COC(=O)CSC + chlorine (ClCl) → C=COC(=O)C(Cl)SC + hydrogen chloride (Cl); broken C-H in C=COC(=O)CSC 356, Cl-Cl in chlorine (ClCl) 242; formed C-Cl in C=COC(=O)C(Cl)SC 270, H-Cl in hydrogen chloride (Cl) 431; ΔH 598 - 701 = -103 kJ/mol

C#CCC(=O)OCC + hydrogen chloride (Cl) → C#CCC(=O)OC(C)Cl + hydrogen ([H][H]); broken C-H in C#CCC(=O)OCC 410, Cl-H in hydrogen chloride (Cl) 431; formed C-Cl in C#CCC(=O)OC(C)Cl 349, H-H in hydrogen ([H][H]) 435; ΔH 841 - 784 = 57 kJ/mol

C#CCC(=O)OCCN + hydrogen fluoride (F) → NF + C#CCC(=O)OCC; broken N-C in C#CCC(=O)OCCN 364, F-H in hydrogen fluoride (F) 570; formed N-F in NF 292, C-H in C#CCC(=O)OCC 430; ΔH 934 - 722 = 212 kJ/mol

C#CCC(=O)OCO + hydrogen chloride (Cl) → chloroacetylene (C#CCl) + CC(=O)OCO; broken C-C in C#CCC(=O)OCO 496, Cl-H in hydrogen chloride (Cl) 431; formed C-Cl in chloroacetylene (C#CCl) 459, C-H in CC(=O)OCO 412; ΔH 927 - 871 = 56 kJ/mol